Calculated deprotonation enthalpies of O=NCCCC(=O)O (isolated molecules, 298.15 K, ±1.9 kJ/mol)

| ion formed | atom | deprotonation enthalpy (kJ/mol) |
| --- | --- | --- |
| O=NCCCC(=O)[O-] | O | 1416.7 |
| O=NCC[CH-]C(=O)O | C | 1510.2 |